Conformers, calculated (gas phase, atoms numbered as in the SMILES, hydrogens last, ±0.1 kcal/mol)

C=COB(O)c1cnsn1

conformer: shape | energy above the lowest (kcal/mol)
- 1: C1-C2-O3-B4 179°; C2-O3-B4-O5 0°; O3-B4-O5-H14 -180°; O3-B4-C6-C7 0° | 0.00
- 2: C1-C2-O3-B4 33°; C2-O3-B4-O5 2°; O3-B4-O5-H14 178°; O3-B4-C6-C7 2° | 2.28
- 3: C1-C2-O3-B4 180°; C2-O3-B4-O5 -180°; O3-B4-O5-H14 0°; O3-B4-C6-C7 -178° | 2.82
- 4: C1-C2-O3-B4 180°; C2-O3-B4-O5 0°; O3-B4-O5-H14 178°; O3-B4-C6-C7 171° | 5.45
- 5: C1-C2-O3-B4 -37°; C2-O3-B4-O5 0°; O3-B4-O5-H14 -175°; O3-B4-C6-C7 -170° | 7.74

C=COB(O)c1nc(OCC)no1

- 1: C1-C2-O3-B4 180°; C2-O3-B4-O5 0°; O3-B4-O5-H17 180°; O3-B4-C6-N7 -180°; N7-C8-O9-C10 180° | 0.00
- 2: C1-C2-O3-B4 180°; C2-O3-B4-O5 0°; O3-B4-O5-H17 -180°; O3-B4-C6-N7 180°; N7-C8-O9-C10 180° | 0.51
- 3: C1-C2-O3-B4 -180°; C2-O3-B4-O5 0°; O3-B4-O5-H17 180°; O3-B4-C6-N7 -179°; N7-C8-O9-C10 1° | 2.02
- 4: C1-C2-O3-B4 180°; C2-O3-B4-O5 0°; O3-B4-O5-H17 180°; O3-B4-C6-N7 1°; N7-C8-O9-C10 -179° | 2.04
- 5: C1-C2-O3-B4 180°; C2-O3-B4-O5 0°; O3-B4-O5-H17 -180°; O3-B4-C6-N7 -2°; N7-C8-O9-C10 179° | 2.63

C=COB(O)c1ncc(NN)cc1C#Cc1[nH]nnc1CCO

- 1: C1-C2-O3-B4 -169°; C2-O3-B4-O5 0°; O3-B4-O5-H27 179°; O3-B4-C6-N7 -176°; C8-C9-N10-N11 21°; hydrogen bond O5-H···N7 2.14 Å; hydrogen bond O23-H···N19 2.09 Å | 0.00
- 2: C1-C2-O3-B4 -171°; C2-O3-B4-O5 -1°; O3-B4-O5-H27 179°; O3-B4-C6-N7 -176°; C8-C9-N10-N11 -163°; hydrogen bond O5-H···N7 2.14 Å | 1.21
- 3: C1-C2-O3-B4 46°; C2-O3-B4-O5 2°; O3-B4-O5-H27 176°; O3-B4-C6-N7 -173°; C8-C9-N10-N11 -161°; hydrogen bond O5-H···N7 2.15 Å | 3.20
- 4: C1-C2-O3-B4 180°; C2-O3-B4-O5 -1°; O3-B4-O5-H27 179°; O3-B4-C6-N7 -8°; C8-C9-N10-N11 -161°; hydrogen bond O23-H···N19 2.09 Å | 4.45
- 5: C1-C2-O3-B4 -179°; C2-O3-B4-O5 1°; O3-B4-O5-H27 -180°; O3-B4-C6-N7 14°; C8-C9-N10-N11 23° | 8.04

C=COB(O)c1nccc(S(=O)(=O)Nc2ccccn2)n1

- 1: C1-C2-O3-B4 -177°; C2-O3-B4-O5 0°; O3-B4-O5-H25 180°; O3-B4-C6-N7 -179°; C9-C10-S11-O12 -111°; hydrogen bond O5-H···N7 2.25 Å | 0.00
- 2: C1-C2-O3-B4 -179°; C2-O3-B4-O5 0°; O3-B4-O5-H25 179°; O3-B4-C6-N7 -178°; C9-C10-S11-O12 -105°; hydrogen bond O5-H···N7 2.25 Å | 0.03
- 3: C1-C2-O3-B4 176°; C2-O3-B4-O5 -1°; O3-B4-O5-H25 180°; O3-B4-C6-N7 -4°; C9-C10-S11-O12 13°; hydrogen bond O5-H···N21 2.24 Å | 2.49

C=COB(O)c1nncc(C)c1N

- 1: C1-C2-O3-B4 -8°; C2-O3-B4-O5 -1°; O3-B4-O5-H17 -179°; O3-B4-C6-N7 178°; C10-C12-N13-H22 -19°; hydrogen bond O5-H···N7 2.09 Å | 0.00
- 2: C1-C2-O3-B4 26°; C2-O3-B4-O5 1°; O3-B4-O5-H17 177°; O3-B4-C6-N7 -177°; C10-C12-N13-H22 169°; hydrogen bond O5-H···N7 2.10 Å | 0.05
- 3: C1-C2-O3-B4 174°; C2-O3-B4-O5 -178°; O3-B4-O5-H17 0°; O3-B4-C6-N7 13°; C10-C12-N13-H22 167°; hydrogen bond N13-H···O5 1.95 Å | 3.40
- 4: C1-C2-O3-B4 -62°; C2-O3-B4-O5 -1°; O3-B4-O5-H17 2°; O3-B4-C6-N7 4°; C10-C12-N13-H22 20°; hydrogen bond N13-H···O5 2.00 Å | 6.25

C=COB(OB(O)O)c1nc(C(=O)O)ns1

- 1: C1-C2-O3-B4 -178°; C2-O3-B4-O5 0°; O3-B4-O5-B6 180°; B4-O5-B6-O7 -1°; O5-B6-O7-H20 0°; hydrogen bond O7-H···N10 1.83 Å | 0.00
- 2: C1-C2-O3-B4 177°; C2-O3-B4-O5 2°; O3-B4-O5-B6 -160°; B4-O5-B6-O7 59°; O5-B6-O7-H20 -180°; hydrogen bond O14-H···N10 2.04 Å | 7.04
- 3: C1-C2-O3-B4 -179°; C2-O3-B4-O5 0°; O3-B4-O5-B6 178°; B4-O5-B6-O7 -180°; O5-B6-O7-H20 -180°; hydrogen bond O14-H···N10 2.04 Å | 10.11
- 4: C1-C2-O3-B4 180°; C2-O3-B4-O5 4°; O3-B4-O5-B6 -155°; B4-O5-B6-O7 31°; O5-B6-O7-H20 -1° | 11.64
- 5: C1-C2-O3-B4 -64°; C2-O3-B4-O5 -5°; O3-B4-O5-B6 154°; B4-O5-B6-O7 156°; O5-B6-O7-H20 177°; hydrogen bond O14-H···N10 2.04 Å | 11.98